# Bond dissociation enthalpies of CC(CCl)O[N+](=O)[O-] (calculated, gas phase, 298.15 K, some bonds left out, from a machine-learned potential, ±1.9 kJ/mol)

{"bond": "C-H", "radicals_formed": "[CH2]C(CCl)O[N+](=O)[O-] + [H] (hydrogen atom)", "bond_dissociation_enthalpy_kj_per_mol": 433.7}
{"bond": "C-H", "radicals_formed": "CC([CH]Cl)O[N+](=O)[O-] + [H] (hydrogen atom)", "bond_dissociation_enthalpy_kj_per_mol": 408.2}
{"bond": "C-Cl", "radicals_formed": "[CH2]C(C)O[N+](=O)[O-] + [Cl] (chlorine atom)", "bond_dissociation_enthalpy_kj_per_mol": 350.7}
{"bond": "C-O", "radicals_formed": "C[CH]CCl + [O][N+](=O)[O-]", "bond_dissociation_enthalpy_kj_per_mol": 339.2}
{"bond": "N-O", "radicals_formed": "CC([O])CCl + O=[N+][O-]", "bond_dissociation_enthalpy_kj_per_mol": 172.4}